Calculated electron affinities of radicals (gas phase, 298.15 K, ±0.5 kcal/mol):

radical: anion, electron affinity (kcal/mol)
[O]C(=O)c1cccnc1ON=O: O=NOc1ncccc1C(=O)[O-], 91.1